## Calculated geometry (isolated molecules, Å, at the energy minimum)

### COC(=O)[C@H](Br)CCC#N, C6H8BrNO2

18
COC(=O)[C@H](Br)CCC#N
C 1.8641 -2.3277 -0.8713
O 1.2974 -1.0292 -1.0977
C 0.8652 -0.4137 0.0002
O 0.8787 -0.8933 1.1059
C 0.3407 0.9704 -0.3143
Br 1.8994 2.1209 -0.5368
C -0.5394 1.5243 0.7865
C -1.8312 0.7171 0.9593
C -2.6204 0.6867 -0.2729
N -3.2015 0.6784 -1.2726
H 2.7003 -2.2532 -0.1816
H 1.1143 -2.9968 -0.4585
H 2.1942 -2.6708 -1.8439
H -0.1518 0.9692 -1.2830
H 0.0099 1.5023 1.7254
H -0.7790 2.5598 0.5517
H -2.4379 1.1609 1.7470
H -1.6030 -0.3053 1.2565

Rotational constants (GHz): 0.976, 0.699, 0.493

### COC(=O)[C@H](Br)CCCC#N, C7H10BrNO2

21
COC(=O)[C@H](Br)CCCC#N
C 1.9748 1.1362 -3.0925
O 1.2779 1.1906 -1.8402
C 1.1708 0.0145 -1.2181
O 1.5687 -1.0312 -1.6589
C 0.4775 0.1707 0.1180
Br 1.8700 0.7054 1.3885
C -0.2086 -1.1066 0.5513
C -0.8374 -1.0583 1.9375
C -1.7704 0.1360 2.1605
C -2.7907 0.2357 1.1161
N -3.5640 0.2917 0.2584
H 1.9823 2.1537 -3.4637
H 1.4559 0.4760 -3.7817
H 2.9870 0.7722 -2.9389
H -0.1935 1.0235 0.0747
H 0.5078 -1.9242 0.4948
H -0.9814 -1.3093 -0.1958
H -1.3942 -1.9818 2.0939
H -0.0587 -1.0152 2.6978
H -2.2690 0.0521 3.1248
H -1.2049 1.0684 2.1734

Rotational constants (GHz): 0.914, 0.554, 0.408

### COC(=O)[C@H](Br)CCP(C)C, C7H14BrO2P

25
COC(=O)[C@H](Br)CCP(C)C
C 0.7264 -3.9695 -0.8631
O 0.7206 -2.6110 -1.3188
C 1.2980 -1.7457 -0.4816
O 1.7473 -2.0394 0.5960
C 1.3085 -0.3492 -1.0622
Br 2.8814 -0.2596 -2.2203
C 1.3889 0.7256 0.0018
C 0.1359 0.7662 0.8803
P -1.4106 1.1906 -0.0360
C -1.1598 3.0000 -0.2271
C -2.5655 1.2030 1.3895
H 0.2355 -4.5384 -1.6435
H 0.1850 -4.0531 0.0753
H 1.7482 -4.3105 -0.7193
H 0.4606 -0.2232 -1.7281
H 1.5401 1.6863 -0.4918
H 2.2652 0.5325 0.6198
H 0.2856 1.4903 1.6860
H -0.0123 -0.2075 1.3524
H -0.3803 3.1959 -0.9623
H -0.8850 3.4711 0.7187
H -2.0803 3.4527 -0.5944
H -2.7215 0.1836 1.7403
H -3.5291 1.6014 1.0748
H -2.1828 1.8078 2.2136

Rotational constants (GHz): 0.863, 0.387, 0.299